## Calculated electron affinities of radicals (gas phase, 298.15 K, ±2 kJ/mol)

radical: anion | electron affinity (kJ/mol)
[C]#CCOc1cccc(Br)c1: [C-]#CCOc1cccc(Br)c1 | 339
[CH2]S(=O)(=O)c1nc(Br)co1: [CH2-]S(=O)(=O)c1nc(Br)co1 | 282
[O]c1ncoc1Cl: [O-]c1ncoc1Cl | 222
[O]B(O)c1cc(-c2cccs2)[nH]n1: [O-]B(O)c1cc(-c2cccs2)[nH]n1 | 308
OB(O)C1=N[N]C(c2cccs2)=C1: OB(O)c1cc(-c2cccs2)[n-]n1 | 307
COC(=O)[CH]C=Cc1cccc(C(C)(C)C)c1: COC(=O)[CH-]C=Cc1cccc(C(C)(C)C)c1 | 184
[CH2]C(=O)NCC(C=O)C(=O)NCC(F)(F)F: [CH2-]C(=O)NCC(C=O)C(=O)NCC(F)(F)F | 238
CC(=O)[N]CC(C=O)C(=O)NCC(F)(F)F: CC(=O)[N-]CC(C=O)C(=O)NCC(F)(F)F | 360
CC(=O)NC[C](C=O)C(=O)NCC(F)(F)F: CC(=O)NC[C-](C=O)C(=O)NCC(F)(F)F | 325
CC(=O)NCC(C=O)C(=O)[N]CC(F)(F)F: CC(=O)NCC(C=O)C(=O)[N-]CC(F)(F)F | 372
C=Cc1cccc(C([NH])=O)c1Cl: C=Cc1cccc(C([NH-])=O)c1Cl | 301